Enthalpies of homolysis (computed, isolated molecules, 298.15 K, some bonds left out, from a machine-learned potential, ±2 kJ/mol)

CS(=O)(=O)c1nc(F)c[nH]1:

bond: radicals formed | enthalpy of homolysis (kJ/mol)
C-S: methyl radical, [CH3] + O=[S](=O)c1nc(F)c[nH]1 | 304
C-S: C[S](=O)=O + Fc1c[nH][c]n1 | 349
N-H: CS(=O)(=O)C1=NC(F)=C[N]1 + hydrogen atom, [H] | 398
C-H: [CH2]S(=O)(=O)c1nc(F)c[nH]1 + hydrogen atom, [H] | 430
C-H: CS(=O)(=O)c1nc(F)[c][nH]1 + hydrogen atom, [H] | 515
C-F: CS(=O)(=O)c1n[c]c[nH]1 + fluorine atom, [F] | 533

CC(C)C1CCC(=O)C(Cl)C1:

C-Cl: CC(C)C1C[CH]C(=O)CC1 + chlorine atom, [Cl] | 314
C-C: isopropyl radical, C[CH]C + O=C1CC[CH]CC1Cl | 361
C-C: methyl radical, [CH3] + C[CH]C1CCC(=O)C(Cl)C1 | 365
C-H: CC(C)C1CCC(=O)[C](Cl)C1 + hydrogen atom, [H] | 366
C-H: CC(C)C1C[CH]C(=O)C(Cl)C1 + hydrogen atom, [H] | 383
C-H: C[C](C)C1CCC(=O)C(Cl)C1 + hydrogen atom, [H] | 404
C-H: CC(C)C1[CH]C(Cl)C(=O)CC1 + hydrogen atom, [H] | 407
C-H: CC(C)[C]1CCC(=O)C(Cl)C1 + hydrogen atom, [H] | 407
C-H: CC(C)C1[CH]CC(=O)C(Cl)C1 + hydrogen atom, [H] | 411
C-H: [CH2]C(C)C1CCC(=O)C(Cl)C1 + hydrogen atom, [H] | 424

NCOC(=O)CN:

C-H: N[CH]C(=O)OCN + hydrogen atom, [H] | 331
C-N: [CH2]C(=O)OCN + amino radical, [NH2] | 345
C-C: NCO[C]=O + [CH2]N | 357
C-N: amino radical, [NH2] + [CH2]OC(=O)CN | 379
C-H: N[CH]OC(=O)CN + hydrogen atom, [H] | 404
C-O: NC[O] + NC[C]=O | 413
N-H: [NH]CC(=O)OCN + hydrogen atom, [H] | 421
N-H: [NH]COC(=O)CN + hydrogen atom, [H] | 433

N#CCCC(CO)c1ccc(N)cc1:

C-C: N#CCC[CH]c1ccc(N)cc1 + [CH2]O | 316
C-C: [CH2]CC#N + Nc1ccc([CH]CO)cc1 | 337
C-C: [CH2]C#N + [CH2]C(CO)c1ccc(N)cc1 | 352
C-H: N#CCC[C](CO)c1ccc(N)cc1 + hydrogen atom, [H] | 374
N-H: N#CCCC(CO)c1ccc([NH])cc1 + hydrogen atom, [H] | 383
C-H: N#C[CH]CC(CO)c1ccc(N)cc1 + hydrogen atom, [H] | 392
C-H: N#CCCC([CH]O)c1ccc(N)cc1 + hydrogen atom, [H] | 395
C-O: [CH2]C(CCC#N)c1ccc(N)cc1 + hydroxyl radical, [OH] | 397
C-H: N#CC[CH]C(CO)c1ccc(N)cc1 + hydrogen atom, [H] | 421
C-N: N#CCCC(CO)c1cc[c]cc1 + amino radical, [NH2] | 438
C-C: N#CCC[CH]CO + Nc1cc[c]cc1 | 439
O-H: N#CCCC(C[O])c1ccc(N)cc1 + hydrogen atom, [H] | 441
C-H: N#CCCC(CO)c1[c]cc(N)cc1 + hydrogen atom, [H] | 473
C-H: N#CCCC(CO)c1c[c]c(N)cc1 + hydrogen atom, [H] | 474
C-C: [C]#N + [CH2]CC(CO)c1ccc(N)cc1 | 511

CC(=O)OC1CCCC(OC(C)=O)C1:

C-O: CC([O])=O + CC(=O)OC1C[CH]CCC1 | 378
C-C: methyl radical, [CH3] + CC(=O)OC1CCCC(O[C]=O)C1 | 393
C-H: [CH2]C(=O)OC1CCCC(OC(C)=O)C1 + hydrogen atom, [H] | 412
C-H: CC(=O)OC1C[CH]CC(OC(C)=O)C1 + hydrogen atom, [H] | 415
C-H: CC(=O)O[C]1CCCC(OC(C)=O)C1 + hydrogen atom, [H] | 416
C-H: CC(=O)OC1[CH]CCC(OC(C)=O)C1 + hydrogen atom, [H] | 418
C-H: CC(=O)OC1[CH]C(OC(C)=O)CCC1 + hydrogen atom, [H] | 423
C-O: acetyl radical, C[C]=O + CC(=O)OC1CCCC([O])C1 | 423

CN(C)CCP(C)(C)=O:

C-N: methyl radical, [CH3] + C[N]CCP(C)(C)=O | 325
C-N: C[N]C + [CH2]CP(C)(C)=O | 332
C-C: [CH2]N(C)C + [CH2]P(C)(C)=O | 343
C-P: [CH2]CN(C)C + C[P](C)=O | 358
C-P: CN(C)CC[P](C)=O + methyl radical, [CH3] | 361
C-H: CN(C)[CH]CP(C)(C)=O + hydrogen atom, [H] | 382
C-H: [CH2]N(C)CCP(C)(C)=O + hydrogen atom, [H] | 385
C-H: CN(C)C[CH]P(C)(C)=O + hydrogen atom, [H] | 415
C-H: [CH2]P(C)(=O)CCN(C)C + hydrogen atom, [H] | 430

C=Cc1ccc(C2CC2)o1:

C-H: C=Cc1ccc([C]2CC2)o1 + hydrogen atom, [H] | 391
C-H: C=[C]c1ccc(C2CC2)o1 + hydrogen atom, [H] | 437
C-H: C=Cc1ccc(C2[CH]C2)o1 + hydrogen atom, [H] | 455
C-H: [CH]=Cc1ccc(C2CC2)o1 + hydrogen atom, [H] | 472
C-H: C=Cc1[c]cc(C2CC2)o1 + hydrogen atom, [H] | 501
C-H: C=Cc1c[c]c(C2CC2)o1 + hydrogen atom, [H] | 501
C-C: C=Cc1cc[c]o1 + [CH]1CC1 | 508
C-C: vinyl radical, [CH]=C + [c]1ccc(C2CC2)o1 | 527

COC(=O)C=C=CC1CO1:

C-C: CO[C]=O + [CH]=C=CC1CO1 | 344
C-C: [CH]=C=CC(=O)OC + [CH]1CO1 | 356
C-H: COC(=O)C=C=[C]C1CO1 + hydrogen atom, [H] | 371
C-H: COC(=O)[C]=C=CC1CO1 + hydrogen atom, [H] | 383
C-H: COC(=O)C=C=C[C]1CO1 + hydrogen atom, [H] | 405
C-H: [CH2]OC(=O)C=C=CC1CO1 + hydrogen atom, [H] | 415
C-O: methoxy radical, C[O] + O=[C]C=C=CC1CO1 | 417
C-H: COC(=O)C=C=CC1[CH]O1 + hydrogen atom, [H] | 434